Electron affinities of radicals (computed, gas phase, 298.15 K, from a machine-learned potential, ±0.6 kcal/mol)

| radical | anion | electron affinity (kcal/mol) |
| --- | --- | --- |
| CS[C](Cc1ccc(Cl)cc1)C(=O)O | CS[C-](Cc1ccc(Cl)cc1)C(=O)O | 51.0 |
| CSC(Cc1ccc(Cl)cc1)C([O])=O | CSC(Cc1ccc(Cl)cc1)C(=O)[O-] | 85.6 |